**Computed reaction energies (isolated molecules, 298.15 K, from a machine-learned potential, ±0.6 kcal/mol)**

reaction                                      type                                     reaction enthalpy (kcal/mol)  Gibbs energy of reaction (kcal/mol)
CNC(=O)OCCl + O ⇌ CNC(=O)OCO + Cl             exchange of chlorine for hydroxyl        -4.3                          -3.3
CNC(=O)OCCl + ClCl ⇌ O=C(NCCl)OCCl + Cl       chlorination of a saturated carbon       -30.9                         -29.6
CNC(=O)OCCl + O ⇌ CNC(=O)O + OCCl             hydrolysis of the C(=O)-O bond           -0.7                          -2.0
CNC(=O)OCCl + ClCl ⇌ CNC(=O)OC(Cl)Cl + Cl     chlorination of a saturated carbon       -27.1                         -26.7
C=CC1COC(S)C1 + C=CC=C ⇌ SC1CC(C2CC=CCC2)CO1  Diels-Alder reaction with 1,3-butadiene  -39.5                         -24.5
C=CC1COC(S)C1 + O ⇌ CC(O)C1COC(S)C1           addition of water to the C=C bond        -12.4                         -1.1
C=CC1COC(S)C1 + [H][H] ⇌ CCC1COC(S)C1         hydrogenation of the C=C bond            -30.0                         -21.3
C=CC1COC(S)C1 + O ⇌ OCCC1COC(S)C1             addition of water to the C=C bond        -7.9                          3.2